**Geometry of C/C(=C(\S)CCO)[C@@H]1CO1, C7H12O2S, calculated (gas phase, Å, at the energy minimum)**

Rotational constants (GHz): 1.367, 0.950, 0.647

22
C/C(=C(\S)CCO)[C@@H]1CO1 C7H12O2S
H 2.213 1.559 1.691
H -0.717 -0.670 1.458
O -1.878 -0.541 -1.990
C 0.453 0.747 0.388
H 0.076 1.343 -2.670
H 1.754 -1.421 -0.306
H -2.562 0.632 -0.380
H -0.791 -1.897 -0.757
H 1.076 -2.028 2.346
H 2.306 -0.872 1.837
H 0.297 0.343 2.477
C 0.267 -0.210 1.533
C -1.718 -1.343 -0.816
H 0.544 2.618 -1.533
C -0.212 1.870 -1.761
S 1.976 1.660 0.379
C -1.672 0.117 -0.732
C -0.405 0.898 -0.635
H -1.152 2.381 -1.976
O 1.422 -2.024 0.365
H -2.614 -1.862 -0.498
C 1.335 -1.301 1.579